Computed reaction energies (gas phase, 298.15 K, ±2 to 5 kJ/mol):

reaction	reaction enthalpy (kJ/mol)	ΔG (kJ/mol)	log10 K
COc1nnc(CC2(O)CSCSC2N)c(Cl)n1 ⇌ COc1nnc(C=C2CSCSC2N)c(Cl)n1 + water, O	70.3	18.6	-3.2
COc1nnc(CC2(O)CSCSC2N)c(Cl)n1 + chlorine, ClCl ⇌ COc1nnc(CC2(O)C(N)SCSC2Cl)c(Cl)n1 + hydrogen chloride, Cl	-103.6	-100.0	17.5
COc1nnc(CC2(O)CSCSC2N)c(Cl)n1 + methane, C ⇌ CC1(O)CSCSC1N + COc1nnc(C)c(Cl)n1	10.0	-5.2	0.9
COc1nnc(CC2(O)CSCSC2N)c(Cl)n1 + hydrogen peroxide, OO ⇌ COc1nnc(CC2(O)CSCS(=O)C2N)c(Cl)n1 + water, O	-215.0	-207.7	36.4
COC(=O)CC=Cc1cccc(CN)c1 + water, O ⇌ COC(=O)CC(O)Cc1cccc(CN)c1	-49.3	-2.9	0.5
COC(=O)CC=Cc1cccc(CN)c1 + chlorine, ClCl ⇌ COC(=O)CC=Cc1cccc(C(N)Cl)c1 + hydrogen chloride, Cl	-140.8	-138.8	24.3
COC(=O)CC=Cc1cccc(CN)c1 + hydrogen chloride, Cl ⇌ COC(=O)CC(Cl)Cc1cccc(CN)c1	-59.3	-13.9	2.4
COC(=O)CC=Cc1cccc(CN)c1 + nitric acid, O[N+](=O)[O-] ⇌ COC(=O)CC=Cc1cc(CN)cc([N+](=O)[O-])c1 + water, O	-129.9	-126.8	22.2
COC(=O)NS(=O)(=O)c1ccccc1C=O + methane, C ⇌ formaldehyde, C=O + COC(=O)NS(=O)(=O)c1ccccc1C	35.7	28.5	-5.0
COC(=O)NS(=O)(=O)c1ccccc1C=O + water, O ⇌ COC(=O)O + NS(=O)(=O)c1ccccc1C=O	-9.7	-15.1	2.7
COC(=O)NS(=O)(=O)c1ccccc1C=O + nitric acid, O[N+](=O)[O-] ⇌ COC(=O)NS(=O)(=O)c1c(C=O)cccc1[N+](=O)[O-] + water, O	-89.3	-81.8	14.3
COC(=O)NS(=O)(=O)c1ccccc1C=O + hydrogen, [H][H] ⇌ COC(=O)NS(=O)(=O)c1ccccc1CO	-79.6	-42.5	7.4
O=CC1([N+](=O)[O-])CC1 + methylamine, CN ⇌ CN=CC1([N+](=O)[O-])CC1 + water, O	-25.1	-20.4	3.6
O=CC1([N+](=O)[O-])CC1 + hydrogen, [H][H] ⇌ CC(C)(C=O)[N+](=O)[O-]	-152.8	-120.6	21.1
O=CC1([N+](=O)[O-])CC1 + hydrogen cyanide, C#N ⇌ N#CC(O)C1([N+](=O)[O-])CC1	-51.4	-2.9	0.5
O=CC1([N+](=O)[O-])CC1 + 3 hydrogen, [H][H] ⇌ NC1(C=O)CC1 + 2 water, O	-447.2	-433.5	76.0
Sc1ccnnc1 + chlorine, ClCl ⇌ Sc1cnncc1Cl + hydrogen chloride, Cl	-119.7	-117.0	20.5
Sc1ccnnc1 + chlorine, ClCl ⇌ Sc1cnnc(Cl)c1 + hydrogen chloride, Cl	-121.0	-119.0	20.8
Sc1ccnnc1 + nitric acid, O[N+](=O)[O-] ⇌ O=[N+]([O-])c1nnccc1S + water, O	-100.0	-93.4	16.4
Sc1ccnnc1 + nitric acid, O[N+](=O)[O-] ⇌ O=[N+]([O-])c1cnncc1S + water, O	-101.0	-93.7	16.4
NCc1ccc(C(=O)O)[nH]1 + nitric acid, O[N+](=O)[O-] ⇌ NCc1cc([N+](=O)[O-])c(C(=O)O)[nH]1 + water, O	-121.5	-112.7	19.7
NCc1ccc(C(=O)O)[nH]1 + nitric acid, O[N+](=O)[O-] ⇌ NCc1[nH]c(C(=O)O)cc1[N+](=O)[O-] + water, O	-131.0	-124.9	21.9
NCc1ccc(C(=O)O)[nH]1 ⇌ NCc1ccc[nH]1 + carbon dioxide, O=C=O	-0.1	-44.8	7.8
NCc1ccc(C(=O)O)[nH]1 + chlorine, ClCl ⇌ NCc1[nH]c(C(=O)O)cc1Cl + hydrogen chloride, Cl	-115.3	-113.8	19.9
N#CCC(c1ccccc1)c1ccc(C#N)cc1 + methane, C ⇌ hydrogen cyanide, C#N + Cc1ccc(C(CC#N)c2ccccc2)cc1	36.2	31.1	-5.5
N#CCC(c1ccccc1)c1ccc(C#N)cc1 + nitric acid, O[N+](=O)[O-] ⇌ N#CCC(c1ccccc1)c1ccc(C#N)c([N+](=O)[O-])c1 + water, O	-99.0	-91.4	16.0
N#CCC(c1ccccc1)c1ccc(C#N)cc1 + water, O ⇌ N#Cc1ccc(C(CC(N)=O)c2ccccc2)cc1	-79.2	-32.5	5.7
N#CCC(c1ccccc1)c1ccc(C#N)cc1 + water, O ⇌ N#CCC(c1ccccc1)c1ccc(C(N)=O)cc1	-74.8	-26.7	4.7
NCc1ccc2cc(C(=O)O)oc2c1 + nitric acid, O[N+](=O)[O-] ⇌ NCc1ccc2c([N+](=O)[O-])c(C(=O)O)oc2c1 + water, O	-94.5	-85.8	15.0
NCc1ccc2cc(C(=O)O)oc2c1 + chlorine, ClCl ⇌ NCc1cc2oc(C(=O)O)cc2cc1Cl + hydrogen chloride, Cl	-121.3	-117.7	20.6
NCc1ccc2cc(C(=O)O)oc2c1 + methylamine, CN ⇌ CNC(=O)c1cc2ccc(CN)cc2o1 + water, O	-40.0	-38.1	6.7
NCc1ccc2cc(C(=O)O)oc2c1 + nitric acid, O[N+](=O)[O-] ⇌ NCc1cc([N+](=O)[O-])c2cc(C(=O)O)oc2c1 + water, O	-123.3	-117.0	20.5